Computed enthalpies of isomers (gas phase, 298.15 K):

C9H11NO3 (±1 kJ/mol):

{"isomer": "CC(=O)C[C@H](O)/C=C\\C(=O)CC#N", "relative_enthalpy_kj_per_mol": 3}
{"isomer": "CC(=O)C[C@H](O)/C=C/C(=O)CC#N", "relative_enthalpy_kj_per_mol": 0}

C12H9F3N2O4S (±4 kJ/mol):

{"isomer": "C=C(OC(F)(F)F)c1nc(S(=O)(=O)Nc2ccccc2)co1", "relative_enthalpy_kj_per_mol": 94}
{"isomer": "O/N=C/c1ccc(O)c(OCOc2nccs2)c1C(F)(F)F", "relative_enthalpy_kj_per_mol": 176}
{"isomer": "COC(=O)CS(=O)(=O)c1cccc2nc(C(F)(F)F)cnc12", "relative_enthalpy_kj_per_mol": 0}

C6H9NSi (±0.8 kJ/mol):

{"isomer": "N#C/C(=C/[SiH3])C1CC1", "relative_enthalpy_kj_per_mol": 2}
{"isomer": "N#C/C(=C\\[SiH3])C1CC1", "relative_enthalpy_kj_per_mol": 0}

C8H8N4O (±2 kJ/mol):

{"isomer": "C[C@H](c1cnccn1)c1cnon1", "relative_enthalpy_kj_per_mol": 254}
{"isomer": "[N-]=[N+]=NC(=O)Cc1ccc(N)cc1", "relative_enthalpy_kj_per_mol": 128}
{"isomer": "CC(=O)Nc1cncc(CC#N)n1", "relative_enthalpy_kj_per_mol": 0}

C9H13NO (±2 kJ/mol):

{"isomer": "CO[C@H]1CCC=C[C@@H]1CC#N", "relative_enthalpy_kj_per_mol": 34}
{"isomer": "CN(C)c1ccccc1CO", "relative_enthalpy_kj_per_mol": 0}

C11H11NSi (±1 kJ/mol):

{"isomer": "C=C(/C=C\\[SiH3])c1ccc(C#N)cc1", "relative_enthalpy_kj_per_mol": 8}
{"isomer": "C=C(/C=C/[SiH3])c1ccc(C#N)cc1", "relative_enthalpy_kj_per_mol": 0}

C13H16O (±3 kJ/mol):

{"isomer": "C=C(C)[C@H](O)/C=C/Cc1ccccc1", "relative_enthalpy_kj_per_mol": 55}
{"isomer": "C[C@H]1CCC=C[C@@H]1Oc1ccccc1", "relative_enthalpy_kj_per_mol": 0}

C16H29N5S2 (±1.4 kJ/mol):

{"isomer": "C(=N\\[C@]12CCSC[C@H]1NCS2)/NNC1(NC2CCCC2)CCC1", "relative_enthalpy_kj_per_mol": 9}
{"isomer": "C(=N/[C@]12CCSC[C@@H]1NCS2)/NNC1(NC2CCCC2)CCC1", "relative_enthalpy_kj_per_mol": 6}
{"isomer": "C(=N/[C@]12CCSC[C@H]1NCS2)/NNC1(NC2CCCC2)CCC1", "relative_enthalpy_kj_per_mol": 12}
{"isomer": "C(=N\\[C@]12CCSC[C@@H]1NCS2)/NNC1(NC2CCCC2)CCC1", "relative_enthalpy_kj_per_mol": 0}